Torsional energies (computed, isolated molecules, the rest relaxed at each angle, atoms numbered as in the SMILES, hydrogens last, from a machine-learned potential, ±0.4 kJ/mol):

CC(=N)S:

C1-C2-S4-H9 angle (degrees)  torsional energy (kJ/mol)
0                            4
30                           8
60                           19
90                           28
120                          22
150                          7
180                          0
210                          7
240                          22
270                          28
300                          19
330                          8

CC(=C=O)C(=O)O:

C1-C2-C5-O6 angle (degrees)  torsional energy (kJ/mol)
0                            0
30                           9
60                           33
90                           49
120                          34
150                          14
180                          6
210                          14
240                          34
270                          49
300                          33
330                          9

OC/C=C/[SiH3]:

O1-C2-C3-C4 angle (degrees)  torsional energy (kJ/mol)
0                            0
30                           4
60                           12
90                           6
120                          1
150                          4
180                          10
210                          4
240                          1
270                          6
300                          12
330                          4

FC[C@@H]1C=CCCC1:

F1-C2-C3-C4 angle (degrees)  torsional energy (kJ/mol)
0                            22
30                           13
60                           2
90                           10
120                          22
150                          12
180                          0
210                          6
240                          15
270                          7
300                          0
330                          11

FC(F)/C=C/C[SiH3]:

F1-C2-C4-C5 angle (degrees)  torsional energy (kJ/mol)
0                            3
30                           6
60                           10
90                           4
120                          0
150                          4
180                          10
210                          4
240                          0
270                          4
300                          10
330                          6

[C-]#[N+]Cc1ccc(N)cc1:

N2-C3-C4-C5 angle (degrees)  torsional energy (kJ/mol)
0                            0
30                           0
60                           1
90                           1
120                          1
150                          0
180                          0
210                          0
240                          1
270                          1
300                          1
330                          0